Relaxed molecules, calculated positions (Å). Atoms in the order of the SMILES, hydrogens last

# CC#CC[C@@](O)(C=O)OC

Bonds of each atom but hydrogen, with their lengths:
C1: C2 1.460, H11 1.089, H12 1.088, H13 1.088
C2: C1 1.460, C3 1.206
C3: C2 1.206, C4 1.461
C4: C3 1.461, C5 1.523, H14 1.091, H15 1.089
C5: C4 1.523, O6 1.384, C7 1.529, O9 1.410
O6: C5 1.384, H16 0.966
C7: C5 1.529, O8 1.206, H17 1.100
O8: C7 1.206
O9: C5 1.410, C10 1.423
C10: O9 1.423, H18 1.088, H19 1.092, H20 1.085

Angles: C1–C2–C3 179°, C2–C3–C4 177°, C3–C4–C5 112°, C4–C5–O6 111°, C4–C5–C7 111°, C4–C5–O9 105°, O6–C5–C7 109°, O6–C5–O9 113°, C7–C5–O9 108°, C5–C7–O8 122°, C5–O9–C10 114°

atom x y z
C1 2.381 2.969 -0.990
C2 1.795 1.864 -0.237
C3 1.309 0.964 0.401
C4 0.686 -0.146 1.118
C5 -0.582 -0.624 0.422
O6 -1.591 0.317 0.531
C7 -0.319 -0.920 -1.055
O8 -1.020 -0.475 -1.930
O9 -0.907 -1.845 1.048
C10 -2.185 -2.363 0.698
H11 1.897 3.068 -1.960
H12 3.444 2.806 -1.154
H13 2.258 3.906 -0.451
H14 1.375 -0.988 1.194
H15 0.404 0.146 2.128
H16 -1.940 0.456 -0.359
H17 0.517 -1.604 -1.263
H18 -2.977 -1.691 1.021
H19 -2.273 -2.531 -0.377
H20 -2.273 -3.312 1.216

# C=CO[C@@H](/C=C\OC)C(C)=O

Bonds of each atom but hydrogen, with their lengths:
C1: C2 1.334, H12 1.078, H13 1.079
C2: C1 1.334, O3 1.358, H14 1.080
O3: C2 1.358, C4 1.425
C4: O3 1.425, C5 1.489, C9 1.532, H15 1.096
C5: C4 1.489, C6 1.331, H16 1.080
C6: C5 1.331, O7 1.359, H17 1.084
O7: C6 1.359, C8 1.419
C8: O7 1.419, H18 1.084, H19 1.090, H20 1.091
C9: C4 1.532, C10 1.502, O11 1.209
C10: C9 1.502, H21 1.089, H22 1.089, H23 1.086
O11: C9 1.209

Angles: C1–C2–O3 128°, C2–O3–C4 117°, O3–C4–C5 112°, O3–C4–C9 107°, C5–C4–C9 112°, C4–C5–C6 124°, C5–C6–O7 122°, C6–O7–C8 114°, C4–C9–C10 117°, C4–C9–O11 120°, C10–C9–O11 123°

C4 [C@@H]: H15, C5, C9 clockwise seen from O3
C5=C6 Z: C4 and O7 on the same side

atom x y z
C1 1.397 1.959 0.598
C2 2.092 0.852 0.865
O3 1.681 -0.439 0.778
C4 0.342 -0.668 0.346
C5 0.192 -0.517 -1.128
C6 -0.677 0.307 -1.708
O7 -1.491 1.125 -0.991
C8 -2.473 1.791 -1.769
C9 -0.037 -2.072 0.828
C10 0.602 -2.552 2.100
O11 -0.851 -2.725 0.217
H12 0.382 1.961 0.236
H13 1.892 2.906 0.747
H14 3.117 0.889 1.204
H15 -0.332 0.022 0.867
H16 0.811 -1.134 -1.762
H17 -0.770 0.377 -2.786
H18 -3.028 2.429 -1.090
H19 -2.006 2.402 -2.542
H20 -3.152 1.073 -2.231
H21 1.661 -2.736 1.927
H22 0.539 -1.785 2.871
H23 0.110 -3.465 2.423

# C[S@@](=O)CC(=C=O)CCl

Bonds of each atom but hydrogen, with their lengths:
C1: S2 1.793, H10 1.088, H11 1.089, H12 1.089
S2: C1 1.793, O3 1.483, C4 1.829
O3: S2 1.483
C4: S2 1.829, C5 1.496, H13 1.090, H14 1.090
C5: C4 1.496, C6 1.318, C8 1.492
C6: C5 1.318, O7 1.161
O7: C6 1.161
C8: C5 1.492, Cl9 1.805, H15 1.084, H16 1.085
Cl9: C8 1.805

Angles: C1–S2–O3 106°, C1–S2–C4 97°, O3–S2–C4 107°, S2–C4–C5 113°, C4–C5–C6 120°, C4–C5–C8 120°, C6–C5–C8 119°, C5–C6–O7 179°, C5–C8–Cl9 111°

atom x y z
C1 -0.825 -2.112 0.242
S2 0.054 -1.450 -1.173
O3 -0.930 -0.641 -1.933
C4 1.105 -0.271 -0.251
C5 0.335 0.851 0.371
C6 0.122 0.872 1.672
O7 -0.076 0.880 2.816
C8 -0.123 2.003 -0.460
Cl9 1.270 3.030 -0.973
H10 -1.571 -2.797 -0.155
H11 -1.312 -1.294 0.770
H12 -0.130 -2.649 0.886
H13 1.677 -0.855 0.470
H14 1.796 0.131 -0.992
H15 -0.590 1.647 -1.371
H16 -0.802 2.653 0.082